Relaxed molecules: computed positions (Å); atoms in the order of the SMILES, hydrogens last

atom x y z
O1 2.242 1.576 -1.571
C2 1.211 1.542 -0.948
O3 0.059 2.048 -1.394
C4 1.120 0.956 0.447
O5 2.415 0.576 0.850
C6 0.239 -0.292 0.536
O7 0.715 -1.262 -0.387
C8 -1.241 -0.083 0.301
C9 -2.044 -1.353 0.552
O10 -1.884 -2.315 -0.471
H11 0.229 2.393 -2.279
H12 0.720 1.727 1.113
H13 3.018 0.869 0.154
H14 0.382 -0.661 1.559
H15 1.647 -1.404 -0.189
H16 -1.589 0.701 0.978
H17 -1.423 0.254 -0.718
H18 -1.773 -1.773 1.528
H19 -3.106 -1.115 0.580
H20 -0.940 -2.387 -0.640

Bonds of each atom but hydrogen, with their lengths:
O1: C2 1.205
C2: O1 1.205, O3 1.335, C4 1.516
O3: C2 1.335, H11 0.965
C4: C2 1.516, O5 1.408, C6 1.530, H12 1.095
O5: C4 1.408, H13 0.966
C6: C4 1.530, O7 1.421, C8 1.513, H14 1.097
O7: C6 1.421, H15 0.963
C8: C6 1.513, C9 1.523, H16 1.093, H17 1.089
C9: C8 1.523, O10 1.413, H18 1.097, H19 1.089
O10: C9 1.413, H20 0.962

Double bond: O1=C2

SMILES: O=C(O)[C@H](O)[C@H](O)CCO

---

atom x y z
C1 0.024 -1.187 2.575
O2 -0.454 -0.445 1.470
C3 -0.384 -1.206 0.268
C4 -0.983 -0.421 -0.884
C5 -0.175 0.756 -1.431
C6 1.148 0.335 -2.022
O7 1.473 -0.809 -2.230
C8 0.056 1.931 -0.481
O9 1.014 1.646 0.515
H10 1.060 -1.499 2.417
H11 -0.031 -0.544 3.448
H12 -0.591 -2.075 2.737
H13 -0.958 -2.127 0.407
H14 0.653 -1.480 0.062
H15 -1.130 -1.131 -1.699
H16 -1.970 -0.066 -0.581
H17 -0.741 1.166 -2.279
H18 1.826 1.167 -2.286
H19 0.449 2.775 -1.050
H20 -0.897 2.240 -0.043
H21 0.611 0.975 1.086

Bonds of each atom but hydrogen, with their lengths:
C1: O2 1.414, H10 1.093, H11 1.086, H12 1.092
O2: C1 1.414, C3 1.424
C3: O2 1.424, C4 1.517, H13 1.094, H14 1.092
C4: C3 1.517, C5 1.529, H15 1.091, H16 1.092
C5: C4 1.529, C6 1.509, C8 1.529, H17 1.099
C6: C5 1.509, O7 1.207, H18 1.105
O7: C6 1.207
C8: C5 1.529, O9 1.411, H19 1.091, H20 1.093
O9: C8 1.411, H21 0.969

Double bond: C6=O7

SMILES: COCC[C@H](C=O)CO

---

atom x y z
N1 -3.072 0.658 -0.500
C2 -1.754 0.366 -0.601
O3 -1.116 0.641 -1.611
C4 -1.174 -0.300 0.589
C5 0.138 -0.449 0.800
C6 1.231 0.021 -0.131
O7 1.254 -0.667 -1.357
C8 2.591 -0.189 0.494
F9 2.758 -1.479 0.871
F10 2.685 0.569 1.621
H11 -3.512 1.140 -1.262
H12 -3.588 0.489 0.340
H13 -1.871 -0.674 1.329
H14 0.451 -0.946 1.709
H15 1.123 1.098 -0.292
H16 0.460 -0.358 -1.817
H17 3.398 0.078 -0.184

Bonds of each atom but hydrogen, with their lengths:
N1: C2 1.354, H11 1.003, H12 1.000
C2: N1 1.354, O3 1.226, C4 1.482
O3: C2 1.226
C4: C2 1.482, C5 1.337, H13 1.083
C5: C4 1.337, C6 1.511, H14 1.082
C6: C5 1.511, O7 1.406, C8 1.511, H15 1.094
O7: C6 1.406, H16 0.968
C8: C6 1.511, F9 1.354, F10 1.361, H17 1.087
F9: C8 1.354
F10: C8 1.361

Double bonds: C2=O3, C4=C5

SMILES: NC(=O)/C=C\[C@H](O)C(F)F

---

atom x y z
C1 -0.266 -3.835 2.219
C2 -0.854 -2.467 1.901
C3 -1.129 -2.333 0.409
C4 0.089 -1.371 2.400
C5 -0.453 0.019 2.202
C6 0.163 0.960 1.536
C7 0.803 1.885 0.857
C8 0.657 2.107 -0.588
C9 -0.223 1.348 -1.367
C10 -0.338 1.573 -2.727
C11 0.434 2.567 -3.337
C12 0.314 2.801 -4.746
N13 0.213 2.984 -5.886
C14 1.315 3.331 -2.572
C15 1.421 3.099 -1.209
H16 -0.938 -4.635 1.908
H17 -0.076 -3.947 3.287
H18 0.682 -3.971 1.694
H19 -1.803 -2.365 2.438
H20 -0.194 -2.368 -0.154
H21 -1.764 -3.144 0.057
H22 -1.625 -1.390 0.177
H23 0.274 -1.525 3.466
H24 1.051 -1.458 1.890
H25 -1.419 0.246 2.647
H26 1.493 2.537 1.382
H27 -0.819 0.578 -0.896
H28 -1.019 0.986 -3.326
H29 1.908 4.099 -3.048
H30 2.105 3.691 -0.617

Bonds of each atom but hydrogen, with their lengths:
C1: C2 1.523, H16 1.090, H17 1.091, H18 1.092
C2: C1 1.523, C3 1.523, C4 1.530, H19 1.095
C3: C2 1.523, H20 1.092, H21 1.089, H22 1.090
C4: C2 1.530, C5 1.505, H23 1.093, H24 1.092
C5: C4 1.505, C6 1.307, H25 1.088
C6: C5 1.307, C7 1.314
C7: C6 1.314, C8 1.469, H26 1.085
C8: C7 1.469, C9 1.399, C15 1.398
C9: C8 1.399, C10 1.383, H27 1.082
C10: C9 1.383, C11 1.399, H28 1.080
C11: C10 1.399, C12 1.433, C14 1.395
C12: C11 1.433, N13 1.159
N13: C12 1.159
C14: C11 1.395, C15 1.387, H29 1.081
C15: C8 1.398, C14 1.387, H30 1.081

Double bonds: C5=C6, C6=C7
Triple bond: C12#N13
Aromatic bonds: C8:C9, C8:C15, C9:C10, C10:C11, C11:C14, C14:C15

SMILES: CC(C)CC=C=Cc1ccc(C#N)cc1

---

atom x y z
C1 -1.581 0.245 2.496
C2 -0.815 0.781 1.546
C3 -0.839 0.346 0.120
S4 0.788 -0.299 -0.403
C5 0.926 -1.672 0.672
C6 2.085 -2.241 1.024
C7 3.409 -1.744 0.626
C8 4.496 -2.668 0.286
O9 4.473 -2.016 1.554
C10 -1.183 1.483 -0.822
C11 -2.606 2.079 -0.739
C12 -2.583 2.214 -2.279
C13 -1.449 1.165 -2.310
H14 -2.270 -0.559 2.273
H15 -1.539 0.596 3.517
H16 -0.123 1.580 1.787
H17 -1.567 -0.459 -0.012
H18 -0.013 -2.090 1.016
H19 2.072 -3.128 1.645
H20 3.440 -0.747 0.200
H21 5.279 -2.340 -0.387
H22 4.306 -3.733 0.317
H23 -0.437 2.276 -0.730
H24 -2.749 2.975 -0.141
H25 -3.320 1.319 -0.418
H26 -3.498 1.988 -2.820
H27 -2.222 3.195 -2.583
H28 -1.844 0.154 -2.418
H29 -0.635 1.304 -3.017

Bonds of each atom but hydrogen, with their lengths:
C1: C2 1.333, H14 1.082, H15 1.080
C2: C1 1.333, C3 1.491, H16 1.084
C3: C2 1.491, S4 1.827, C10 1.516, H17 1.093
S4: C3 1.827, C5 1.749
C5: S4 1.749, C6 1.338, H18 1.084
C6: C5 1.338, C7 1.469, H19 1.083
C7: C6 1.469, C8 1.467, O9 1.438, H20 1.085
C8: C7 1.467, O9 1.426, H21 1.083, H22 1.082
O9: C7 1.438, C8 1.426
C10: C3 1.516, C11 1.545, C13 1.545, H23 1.093
C11: C10 1.545, C12 1.546, H24 1.087, H25 1.091
C12: C11 1.546, C13 1.545, H26 1.087, H27 1.089
C13: C10 1.545, C12 1.545, H28 1.091, H29 1.087

Double bonds: C1=C2, C5=C6

SMILES: C=C[C@H](S/C=C\[C@@H]1CO1)C1CCC1

---

atom x y z
C1 -0.748 1.130 -1.680
C2 -1.583 1.298 -0.441
O3 -2.663 1.850 -0.452
C4 -1.051 0.760 0.842
C5 0.107 0.151 0.933
C6 1.255 -0.468 0.996
C7 1.377 -1.947 0.813
F8 2.169 -2.213 -0.296
H9 -0.586 0.072 -1.885
H10 0.233 1.583 -1.537
H11 -1.256 1.597 -2.517
H12 -1.680 0.903 1.712
H13 2.163 0.093 1.185
H14 0.403 -2.403 0.653
H15 1.863 -2.408 1.673

Bonds of each atom but hydrogen, with their lengths:
C1: C2 1.504, H9 1.090, H10 1.090, H11 1.085
C2: C1 1.504, O3 1.213, C4 1.489
O3: C2 1.213
C4: C2 1.489, C5 1.312, H12 1.083
C5: C4 1.312, C6 1.306
C6: C5 1.306, C7 1.495, H13 1.084
C7: C6 1.495, F8 1.388, H14 1.087, H15 1.090
F8: C7 1.388

Double bonds: C2=O3, C4=C5, C5=C6

SMILES: CC(=O)C=C=CCF

---

atom x y z
C1 -1.345 -0.949 3.744
O2 -0.453 -1.338 2.694
C3 -0.702 -0.757 1.512
O4 -1.606 0.021 1.331
C5 0.282 -1.197 0.465
C6 -0.009 -0.556 -0.879
C7 0.944 -1.060 -1.969
N8 2.336 -0.895 -1.564
C9 0.122 0.945 -0.780
O10 0.950 1.517 -0.113
O11 -0.742 1.576 -1.584
C12 -0.647 3.003 -1.549
H13 -1.311 0.128 3.887
H14 -0.995 -1.466 4.631
H15 -2.363 -1.244 3.504
H16 1.284 -0.942 0.803
H17 0.247 -2.285 0.387
H18 -1.029 -0.773 -1.191
H19 0.758 -2.125 -2.114
H20 0.688 -0.552 -2.906
H21 2.533 0.076 -1.356
H22 2.956 -1.177 -2.309
H23 -0.843 3.364 -0.544
H24 -1.400 3.363 -2.241
H25 0.345 3.325 -1.857

Bonds of each atom but hydrogen, with their lengths:
C1: O2 1.432, H13 1.087, H14 1.085, H15 1.087
O2: C1 1.432, C3 1.340
C3: O2 1.340, O4 1.206, C5 1.503
O4: C3 1.206
C5: C3 1.503, C6 1.517, H16 1.088, H17 1.091
C6: C5 1.517, C7 1.533, C9 1.510, H18 1.089
C7: C6 1.533, N8 1.459, H19 1.091, H20 1.096
N8: C7 1.459, H21 1.012, H22 1.009
C9: C6 1.510, O10 1.207, O11 1.338
O10: C9 1.207
O11: C9 1.338, C12 1.431
C12: O11 1.431, H23 1.086, H24 1.084, H25 1.087

Double bonds: C3=O4, C9=O10

SMILES: COC(=O)C[C@H](CN)C(=O)OC

---

atom x y z
C1 2.267 1.531 -0.560
O2 0.936 1.050 -0.459
C3 0.852 -0.263 -0.153
C4 -0.285 -0.833 0.232
O5 -1.425 -0.059 0.386
C6 -2.575 -0.743 0.497
F7 -2.830 -1.489 -0.579
F8 -2.574 -1.572 1.546
F9 -3.554 0.125 0.650
H10 2.197 2.571 -0.858
H11 2.779 1.460 0.400
H12 2.825 0.974 -1.315
H13 1.745 -0.866 -0.243
H14 -0.357 -1.883 0.460

Bonds of each atom but hydrogen, with their lengths:
C1: O2 1.419, H10 1.084, H11 1.090, H12 1.092
O2: C1 1.419, C3 1.351
C3: O2 1.351, C4 1.329, H13 1.081
C4: C3 1.329, O5 1.387, H14 1.077
O5: C4 1.387, C6 1.343
C6: O5 1.343, F7 1.334, F8 1.337, F9 1.317
F7: C6 1.334
F8: C6 1.337
F9: C6 1.317

Double bond: C3=C4

SMILES: CO/C=C\OC(F)(F)F